Computed bonds broken and formed (isolated molecules, 298.15 K, bond dissociation enthalpies in kJ/mol, ±3 kJ/mol)

CC(=O)OC=C(c1ccc(C#N)cc1)C1CC1 + CCl → CC=C(c1ccc(C#N)cc1)C1CC1 + CC(=O)OCl
Broken: C-O in CC(=O)OC=C(c1ccc(C#N)cc1)C1CC1 417.8, C-Cl in CCl 349.7
Formed: C-C in CC=C(c1ccc(C#N)cc1)C1CC1 422.0, O-Cl in CC(=O)OCl 196.7
ΔH = 767.5 - 618.7 = 148.8 kJ/mol

COc1cccc(NCC(C)(C)C)c1 + O → COc1cccc(NCO)c1 + CC(C)C
Broken: C-C in COc1cccc(NCC(C)(C)C)c1 326.2, O-H in O 496.4
Formed: C-O in COc1cccc(NCO)c1 376.0, C-H in CC(C)C 404.9
ΔH = 822.6 - 780.9 = 41.7 kJ/mol

CC#CCC(=O)C(O)[N+](=O)[O-] + Br → CC#CCC(=O)Br + O=[N+]([O-])CO
Broken: C-C in CC#CCC(=O)C(O)[N+](=O)[O-] 293.8, Br-H in Br 364.7
Formed: C-Br in CC#CCC(=O)Br 289.3, C-H in O=[N+]([O-])CO 363.8
ΔH = 658.5 - 653.1 = 5.4 kJ/mol